# Effects of one substituent, calculated (isolated molecules, 298.15 K, ±2 kJ/mol)

## Bond dissociation enthalpy

substituent: molecule, product, bond dissociation enthalpy (kJ/mol)
acetyl: CC(=O)C(C)Cc1ccccc1, CC(=O)[CH]Cc1ccccc1 + [CH3], 341
amino: CC(N)Cc1ccccc1, [CH3] + N[CH]Cc1ccccc1, 350
carboxy: CC(Cc1ccccc1)C(=O)O, [CH3] + O=C(O)[CH]Cc1ccccc1, 352
acetamido: CC(=O)NC(C)Cc1ccccc1, CC(=O)N[CH]Cc1ccccc1 + [CH3], 352
mercapto: CC(S)Cc1ccccc1, [CH3] + S[CH]Cc1ccccc1, 352
hydroxy: CC(O)Cc1ccccc1, [CH3] + O[CH]Cc1ccccc1, 368
H: CCCc1ccccc1, [CH3] + [CH2]Cc1ccccc1, 377
bromo: CC(Br)Cc1ccccc1, [CH3] + Br[CH]Cc1ccccc1, 377

substituent: molecule, product, bond dissociation enthalpy (kJ/mol)
nitro: COCC(=O)NC[N+](=O)[O-], COC[C]=O + [NH]C[N+](=O)[O-], 412
chloro: COCC(=O)NCCl, COC[C]=O + [NH]CCl, 412
H: CNC(=O)COC, C[NH] + COC[C]=O, 414
cyclopropyl: COCC(=O)NCC1CC1, COC[C]=O + [NH]CC1CC1, 415
formyl: COCC(=O)NCC=O, COC[C]=O + [NH]CC=O, 417
hydroxymethyl: COCC(=O)NCCO, COC[C]=O + [NH]CCO, 417
trifluoromethyl: COCC(=O)NCC(F)(F)F, COC[C]=O + [NH]CC(F)(F)F, 418
acetamido: COCC(=O)NCNC(C)=O, COC[C]=O + CC(=O)NC[NH], 423

## Deprotonation enthalpy

substituent: molecule, product, deprotonation enthalpy (kJ/mol)
nitro: CC1CC(=O)N([N+](=O)[O-])C1, CC1[CH-]C(=O)N([N+](=O)[O-])C1, 1471
methylsulfonyl: CC1CC(=O)N(S(C)(=O)=O)C1, CC1[CH-]C(=O)N(S(C)(=O)=O)C1, 1486
formyl: CC1CC(=O)N(C=O)C1, CC1[CH-]C(=O)N(C=O)C1, 1492
carbamoyl: CC1CC(=O)N(C(N)=O)C1, CC1[CH-]C(=O)N(C(N)=O)C1, 1501
hydroxymethyl: CC1CC(=O)N(CO)C1, CC1[CH-]C(=O)N(CO)C1, 1532
amino: CC1CC(=O)N(N)C1, CC1[CH-]C(=O)N(N)C1, 1550
cyclopropyl: CC1CC(=O)N(C2CC2)C1, CC1[CH-]C(=O)N(C2CC2)C1, 1561
tert-butyl: CC1CC(=O)N(C(C)(C)C)C1, CC1[CH-]C(=O)N(C(C)(C)C)C1, 1562